Geometry, computed (isolated molecules, Å, at the energy minimum)

CC(=O)[C@H]1N[C@H](S(C)(=O)=O)Cc2nc(CCO)[nH]c21, C11H17N3O4S:

36
C11H17N3O4S
C 0.47 0.46 3.48
C -0.36 -0.39 2.57
O -0.61 -1.55 2.80
C -0.99 0.25 1.32
N -0.51 1.61 1.05
C 0.60 1.69 0.11
S 1.02 3.42 -0.05
C 1.61 3.87 1.56
O -0.21 4.13 -0.28
O 2.10 3.53 -0.98
C 0.34 1.11 -1.28
C -0.23 -0.25 -1.05
N -0.20 -1.32 -1.92
C -0.74 -2.33 -1.27
C -0.88 -3.71 -1.80
C -0.81 -3.73 -3.32
O 0.45 -3.32 -3.80
N -1.12 -1.96 -0.01
C -0.79 -0.63 0.13
H -0.11 1.32 3.81
H 1.33 0.85 2.94
H 0.80 -0.13 4.33
H -2.05 0.33 1.57
H -1.27 2.16 0.67
H 1.48 1.20 0.55
H 2.53 3.33 1.76
H 0.84 3.64 2.29
H 1.80 4.94 1.51
H 1.26 1.06 -1.85
H -0.36 1.75 -1.83
H -0.09 -4.35 -1.40
H -1.84 -4.13 -1.47
H -0.96 -4.75 -3.68
H -1.61 -3.11 -3.73
H 0.56 -2.41 -3.48
H -1.44 -2.55 0.73

Rotational constants (GHz): 0.531, 0.212, 0.163

CC(=O)[C@H]1N[C@@H](S(C)(=O)=O)Cc2nc(CCO)[nH]c21, C11H17N3O4S:

36
C11H17N3O4S
C -0.22 3.84 -0.29
C 0.65 2.66 -0.56
O 1.53 2.67 -1.40
C 0.47 1.41 0.30
N -0.84 1.35 0.94
C -1.05 0.08 1.63
S -2.61 0.20 2.50
C -2.33 1.47 3.69
O -3.58 0.67 1.55
O -2.82 -1.04 3.19
C -1.09 -1.16 0.72
C 0.03 -1.02 -0.26
N 0.51 -2.01 -1.08
C 1.50 -1.45 -1.76
C 2.31 -2.13 -2.81
C 2.32 -3.64 -2.61
O 1.04 -4.21 -2.77
N 1.67 -0.15 -1.40
C 0.72 0.14 -0.45
H 0.13 4.69 -0.87
H -0.23 4.07 0.77
H -1.25 3.61 -0.57
H 1.22 1.53 1.10
H -1.57 1.43 0.24
H -0.27 -0.04 2.39
H -1.57 1.15 4.39
H -2.04 2.38 3.17
H -3.29 1.61 4.20
H -0.99 -2.06 1.32
H -2.05 -1.21 0.21
H 3.34 -1.75 -2.78
H 1.90 -1.91 -3.80
H 2.73 -3.87 -1.62
H 2.97 -4.10 -3.35
H 0.48 -3.77 -2.11
H 2.28 0.54 -1.82

Rotational constants (GHz): 0.494, 0.214, 0.157

C=C/N=C\C=C\C(N)=O, C6H8N2O:

17
C6H8N2O
C 0.78 3.89 -0.52
C 0.54 2.59 -0.36
N -0.52 2.19 0.46
C -0.78 0.94 0.64
C -0.10 -0.22 0.08
C -0.52 -1.46 0.36
C 0.18 -2.64 -0.21
N -0.35 -3.84 0.16
O 1.14 -2.55 -0.95
H 0.16 4.63 -0.02
H 1.59 4.23 -1.15
H 1.15 1.85 -0.86
H -1.62 0.72 1.29
H 0.75 -0.12 -0.57
H -1.38 -1.62 1.01
H 0.10 -4.68 -0.17
H -1.12 -3.91 0.80

Rotational constants (GHz): 5.462, 0.602, 0.542